Conformers, calculated (isolated molecules, atoms numbered as in the SMILES, hydrogens last, ±0.1 kcal/mol)

**C(#CC1(/C=N\c2cccc3ccccc23)CCC1)c1nc[nH]n1**

conformer: shape | energy above the lowest (kcal/mol)
- 1: C2-C3-C4-N5 95°; C4-N5-C6-C7 -66° | 0.00
- 2: C2-C3-C4-N5 -96°; C4-N5-C6-C7 65° | 0.07
- 3: C2-C3-C4-N5 -98°; C4-N5-C6-C7 65° | 0.26
- 4: C2-C3-C4-N5 -48°; C4-N5-C6-C7 -76° | 0.59

**NCc1c2c(cc3cncnc13)C[C@@H](NO)CC2**

- 1: H19-N1-C2-C3 64°; N1-C2-C3-C4 82°; C13-C14-N15-O16 -166°; C14-N15-O16-H30 -125° | 0.00
- 2: H19-N1-C2-C3 63°; N1-C2-C3-C4 104°; C13-C14-N15-O16 -72°; C14-N15-O16-H30 127° | 0.15
- 3: H19-N1-C2-C3 -179°; N1-C2-C3-C4 -83°; C13-C14-N15-O16 -169°; C14-N15-O16-H30 -127° | 0.40
- 4: H19-N1-C2-C3 -54°; N1-C2-C3-C4 104°; C13-C14-N15-O16 178°; C14-N15-O16-H30 125° | 0.57
- 5: H19-N1-C2-C3 -179°; N1-C2-C3-C4 -82°; C13-C14-N15-O16 -58°; C14-N15-O16-H30 -124° | 0.61